Tautomers (computed, gas phase, 298.15 K, from a machine-learned potential, ±0.018 eV)

tautomer A: tautomer B; ΔH (A to B) (eV); ΔG (A to B) (eV); B at equilibrium (%)
O=C(CF)NCC1CC1: OC(CF)=NCC1CC1; 0.707; 0.706; <1
O=C(CF)NCC1CC1: OC(=CF)NCC1CC1; 1.229; 1.229; <1
O=C(O)Cc1ccco1 (2-carboxymethylfuran): OC(O)=Cc1ccco1; 0.707; 0.734; <1
N#CCC1CCCC1=O: N#CCC1=C(O)CCC1; 0.490; 0.474; <1
N#CCC1CCCC1=O: N#CCC1CCC=C1O; 0.487; 0.498; <1
C=CCCC(=O)OC: C=CCC=C(O)OC; 1.108; 1.098; <1
O=C1CC(O)CCN1S: OC1=CC(O)CCN1S; 0.712; 0.721; <1
CC(=O)NCC(N)O: C=C(O)NCC(N)O; 1.145; 1.194; <1
CC(=O)NCC(N)O: CC(O)=NCC(N)O; 0.577; 0.572; <1